Distorted molecules, calculated positions (Å) and forces (kcal/mol/Å, ±0.2). Atoms in the order of the SMILES, hydrogens last

C#CNC(=S)N[C@@H]1CO1

Energy above the relaxed shape: 96.2 kcal/mol

atom	x (Å)	y (Å)	z (Å)	Fx (kcal/mol/Å)	Fy (kcal/mol/Å)	Fz (kcal/mol/Å)
C1	-0.073	2.609	1.675	-408.1	283.8	931.9
C2	0.313	2.351	0.798	359.8	-248.7	-820.2
N3	0.812	1.922	-0.374	6.5	-7.6	-15.6
C4	0.782	0.607	-0.796	1.0	12.0	2.6
S5	1.451	0.172	-2.244	0.4	-1.9	-1.7
N6	0.179	-0.234	0.053	-1.2	-1.0	2.1
C7	0.104	-1.639	-0.180	0.2	-0.2	-0.3
C8	-1.171	-2.263	-0.510	-0.4	-0.1	-0.5
O9	-0.616	-2.311	0.822	-0.1	-0.3	0.8
H10	-0.554	2.978	2.796	42.0	-33.2	-98.5
H11	1.261	2.563	-1.006	-0.6	-1.7	0.4
H12	-0.213	0.107	0.919	0.3	-1.3	-1.1
H13	1.038	-2.080	-0.501	-0.2	0.1	0.1
H14	-2.043	-1.630	-0.612	0.3	-0.2	0.1
H15	-1.187	-3.212	-1.028	0.1	0.2	0.1

CC(=O)[C@H]1CC[C@@H]([N+](=O)[O-])CC1

Energy above the relaxed shape: 7.9 kcal/mol

atom	x (Å)	y (Å)	z (Å)	Fx (kcal/mol/Å)	Fy (kcal/mol/Å)	Fz (kcal/mol/Å)
C1	0.331	-0.618	2.923	-27.4	17.0	9.8
C2	-0.670	-0.324	1.827	-27.8	-16.0	-19.6
O3	-1.650	-1.049	1.632	32.7	22.5	11.5
C4	-0.411	0.916	0.923	-27.6	-55.2	-3.2
C5	0.994	0.884	0.419	46.0	35.1	-11.2
C6	1.286	-0.180	-0.626	-51.0	-41.9	21.0
C7	0.263	-0.035	-1.748	11.8	8.3	-17.3
N8	0.487	-1.096	-2.790	-15.1	26.6	-11.2
O9	0.222	-0.794	-3.944	-0.5	5.0	-5.3
O10	0.842	-2.181	-2.436	14.2	-37.0	14.3
C11	-1.188	-0.132	-1.305	23.9	7.5	31.3
C12	-1.435	0.939	-0.231	20.5	19.4	-6.6
H13	0.668	0.329	3.379	-3.2	-11.1	0.3
H14	1.181	-1.096	2.504	18.4	-11.4	-8.5
H15	-0.158	-1.286	3.639	6.6	6.0	-1.2
H16	-0.568	1.730	1.588	-0.6	24.4	9.9
H17	1.184	1.865	-0.100	0.5	-13.8	16.0
H18	1.725	0.792	1.256	-11.1	5.5	-14.2
H19	2.272	-0.183	-1.024	19.3	6.7	-2.7
H20	1.112	-1.205	-0.163	7.0	24.1	-12.7
H21	0.436	0.888	-2.324	-2.7	-4.1	8.2
H22	-1.326	-1.123	-0.873	-7.4	0.0	-3.8
H23	-1.837	0.070	-2.124	-11.7	-4.8	-15.9
H24	-1.346	1.938	-0.713	-2.9	-11.4	4.8
H25	-2.433	0.847	0.144	-12.0	-1.4	6.4

O=C(CC(=O)c1cccs1)Oc1ccccc1

Energy above the relaxed shape: 48.9 kcal/mol

atom	x (Å)	y (Å)	z (Å)	Fx (kcal/mol/Å)	Fy (kcal/mol/Å)	Fz (kcal/mol/Å)
O1	0.958	1.448	1.315	31.4	-21.7	-62.5
C2	1.356	1.019	0.223	-82.1	36.0	61.5
C3	2.637	0.398	-0.063	17.9	49.6	-72.9
C4	2.508	-0.930	-0.705	-29.0	-34.5	80.8
O5	3.044	-1.232	-1.697	38.6	-10.7	-84.6
C6	1.821	-1.972	0.110	-3.3	10.0	-1.8
C7	1.259	-1.873	1.335	-22.8	1.9	51.4
C8	0.651	-3.066	1.804	-7.4	-34.1	-11.2
C9	0.749	-4.153	0.902	37.5	132.1	13.5
S10	1.610	-3.540	-0.424	9.0	-44.5	-52.8
O11	0.470	0.996	-0.867	197.6	-58.5	-6.4
C12	-0.694	1.373	-0.721	-216.4	109.7	-2.2
C13	-1.772	0.532	-0.579	67.0	-90.8	24.8
C14	-3.054	0.937	-0.444	-80.9	-74.7	8.9
C15	-3.395	2.221	-0.609	0.6	48.3	-1.9
C16	-2.379	3.178	-0.855	-52.7	-20.1	11.6
C17	-1.112	2.757	-0.910	81.6	-30.6	2.8
H18	3.205	1.041	-0.836	-19.9	-19.3	28.0
H19	3.181	0.385	0.819	24.7	-6.2	37.6
H20	1.246	-0.996	1.971	1.3	2.4	-5.5
H21	0.120	-3.183	2.736	2.3	6.6	2.6
H22	0.382	-5.090	0.910	-24.1	-65.0	4.3
H23	-1.512	-0.575	-0.415	-11.3	36.9	-9.0
H24	-3.888	0.091	-0.248	46.7	50.6	-10.6
H25	-4.407	2.542	-0.516	-12.0	3.6	0.0
H26	-2.677	4.197	-0.927	4.0	14.3	-5.4
H27	-0.296	3.439	-1.086	1.7	8.5	-0.8

COC(=O)[C@@H]1C(=O)NC(=O)[C@@H]1SC

Energy above the relaxed shape: 8.4 kcal/mol

atom	x (Å)	y (Å)	z (Å)	Fx (kcal/mol/Å)	Fy (kcal/mol/Å)	Fz (kcal/mol/Å)
C1	2.292	1.958	-1.497	-10.6	16.4	-28.5
O2	1.112	1.970	-0.685	7.1	22.4	-9.8
C3	0.938	0.880	-0.006	4.0	-53.8	13.0
O4	1.667	-0.094	-0.033	-2.1	14.7	-0.3
C5	-0.335	0.868	0.780	-20.6	28.4	12.4
C6	-0.168	0.211	2.137	-14.8	-45.5	-9.0
O7	0.608	0.477	2.990	19.3	16.9	20.9
N8	-1.055	-0.897	2.211	3.9	41.8	-43.7
C9	-1.858	-0.999	1.056	-27.4	-73.2	42.1
O10	-2.704	-1.894	0.930	35.7	45.6	-3.5
C11	-1.486	0.090	0.123	-30.4	25.2	-39.2
S12	-1.307	-0.510	-1.639	5.0	6.4	32.6
C13	-0.464	-2.062	-1.303	0.7	-5.2	-9.2
H14	2.311	2.958	-1.952	1.7	-10.2	3.7
H15	3.171	1.794	-0.915	10.0	-4.1	10.4
H16	2.209	1.197	-2.284	-0.3	4.1	8.3
H17	-0.641	1.921	0.969	3.4	-14.6	-4.3
H18	-1.052	-1.537	2.980	-4.3	-4.3	4.0
H19	-2.402	0.741	0.055	20.7	-11.7	0.9
H20	0.480	-1.947	-0.779	-3.6	4.3	5.6
H21	-1.139	-2.776	-0.843	0.7	1.7	5.0
H22	-0.218	-2.436	-2.280	1.9	-5.5	-11.6

CO[P@@](=O)(O)OCCF

Energy above the relaxed shape: 67.5 kcal/mol

atom	x (Å)	y (Å)	z (Å)	Fx (kcal/mol/Å)	Fy (kcal/mol/Å)	Fz (kcal/mol/Å)
C1	3.326	-0.230	-0.324	-119.3	89.2	135.6
O2	1.877	-0.781	-0.466	-19.4	54.8	5.9
P3	0.640	0.080	0.272	11.3	-14.3	-104.2
O4	0.715	0.233	1.690	-6.9	-11.7	40.2
O5	0.615	1.514	-0.483	66.7	-79.8	-23.9
O6	-0.696	-0.687	-0.410	224.1	23.5	-69.1
C7	-1.776	-0.927	0.217	-131.0	8.4	18.2
C8	-2.682	0.220	-0.265	0.3	6.5	174.5
F9	-2.191	1.488	0.360	1.5	-38.1	-38.1
H10	3.399	0.903	-0.628	-7.8	-54.3	12.3
H11	3.935	-0.817	-0.836	53.6	-62.5	-50.0
H12	3.366	-0.354	0.901	20.9	13.4	-75.3
H13	-0.041	2.075	-0.197	-56.4	40.5	28.3
H14	-1.556	-0.823	1.242	-20.3	-6.6	40.3
H15	-2.273	-1.910	-0.056	15.7	20.6	9.0
H16	-3.579	0.151	0.294	-31.1	-5.7	1.8
H17	-2.869	0.297	-1.228	-1.8	15.9	-105.6

NCCOC(=O)OCc1ccccc1

Energy above the relaxed shape: 10.7 kcal/mol

atom	x (Å)	y (Å)	z (Å)	Fx (kcal/mol/Å)	Fy (kcal/mol/Å)	Fz (kcal/mol/Å)
N1	2.947	1.605	1.520	-15.9	55.3	-44.4
C2	2.919	0.213	1.515	-3.5	-70.6	10.6
C3	3.328	-0.395	0.176	24.5	54.2	-5.0
O4	2.384	0.068	-0.838	10.8	-22.3	18.2
C5	1.297	-0.722	-0.936	29.3	9.2	-6.1
O6	1.089	-1.742	-0.334	-3.5	5.9	-0.1
O7	0.576	-0.167	-1.893	-25.8	-7.1	-4.7
C8	-0.709	-0.804	-2.054	0.2	-27.7	8.4
C9	-1.705	-0.320	-1.048	-11.7	-7.0	7.4
C10	-2.386	0.903	-1.256	4.4	-25.9	23.8
C11	-3.304	1.338	-0.297	15.6	12.5	-26.1
C12	-3.541	0.588	0.843	-27.6	50.1	-13.6
C13	-2.899	-0.566	1.019	29.3	-83.2	33.8
C14	-1.992	-1.106	0.089	-4.9	44.1	-9.3
H15	2.292	1.968	0.790	20.1	-7.9	21.5
H16	2.652	2.001	2.386	-3.2	2.2	11.8
H17	3.659	-0.163	2.232	-2.6	0.0	1.3
H18	1.943	-0.248	1.802	10.1	5.1	-3.7
H19	4.338	0.040	-0.120	-32.0	-10.7	3.8
H20	3.405	-1.458	0.199	-6.3	-15.2	0.0
H21	-0.587	-1.910	-1.976	0.5	20.0	0.3
H22	-1.028	-0.589	-3.050	-1.2	8.6	-15.0
H23	-2.152	1.455	-2.142	-1.6	9.1	-5.9
H24	-3.760	2.304	-0.453	-6.2	-0.9	2.5
H25	-4.265	0.962	1.543	-0.5	-1.3	7.4
H26	-3.068	-1.146	1.950	0.6	9.7	-16.7
H27	-1.450	-2.010	0.284	1.2	-6.4	-0.3